Conformers, calculated (isolated molecules, atoms numbered as in the SMILES, hydrogens last, from a machine-learned potential, ±0.1 kcal/mol)

C1C[C@H](OCc2nnns2)CC[C@H]2CSCC[C@H]2N1

conformer: shape, energy above the lowest (kcal/mol)
1: C2-C3-O4-C5 173°; C3-O4-C5-C6 -168°; O4-C5-C6-N7 -173°, 0.00
2: C2-C3-O4-C5 151°; C3-O4-C5-C6 -80°; O4-C5-C6-N7 159°; C12 on C13 axial; N19 on C18 equatorial, 0.45
3: C2-C3-O4-C5 157°; C3-O4-C5-C6 -174°; O4-C5-C6-N7 -172°; C12 on C13 axial; N19 on C18 equatorial, 0.56
4: C2-C3-O4-C5 155°; C3-O4-C5-C6 -77°; O4-C5-C6-N7 155°; C12 on C13 equatorial; N19 on C18 axial, 1.11
5: C2-C3-O4-C5 168°; C3-O4-C5-C6 105°; O4-C5-C6-N7 -162°; C12 on C13 axial; N19 on C18 equatorial, 1.24

C1C[C@H](OCc2nnns2)CC[C@@H]2CSCC[C@H]2N1

1: C2-C3-O4-C5 82°; C3-O4-C5-C6 77°; O4-C5-C6-N7 -156°; C12 on C13 equatorial; N19 on C18 equatorial, 0.00
2: C2-C3-O4-C5 83°; C3-O4-C5-C6 -173°; O4-C5-C6-N7 -173°; C12 on C13 equatorial; N19 on C18 equatorial, 0.10
3: C2-C3-O4-C5 170°; C3-O4-C5-C6 -165°; O4-C5-C6-N7 -169°; C12 on C13 equatorial; N19 on C18 equatorial, 0.10
4: C2-C3-O4-C5 175°; C3-O4-C5-C6 -62°; O4-C5-C6-N7 126°; C12 on C13 equatorial; N19 on C18 equatorial, 1.97
5: C2-C3-O4-C5 -53°; C3-O4-C5-C6 -79°; O4-C5-C6-N7 127°; C12 on C13 equatorial; N19 on C18 equatorial, 2.38

N#C[C@H]1CN[C@H]2CC[C@H]2C1

1: differs in other angles, 0.00
2: differs in other angles, 2.61
3: differs in other angles, 2.95

N#C[C@H]1CN[C@H]2CC[C@@H]2C1

1: C2 on C3 axial; C7 on C6 equatorial; C8 on C9 equatorial, 0.00
2: differs in other angles, 3.84
3: differs in other angles, 5.97